# Reaction thermochemistry, computed (gas phase, 298.15 K, from a machine-learned potential, ±3 kJ/mol)

| reaction | type | reaction enthalpy (kJ/mol) | Gibbs energy of reaction (kJ/mol) |
| --- | --- | --- | --- |
| COC(=O)CNC(=O)NCF + ClCl → COC(=O)C(Cl)NC(=O)NCF + Cl | chlorination of a saturated carbon | -115.7 | -112.4 |
| COC(=O)CNC(=O)NCF + ClCl → COC(=O)CNC(=O)NC(F)Cl + Cl | chlorination of a saturated carbon | -122.4 | -119.8 |
| COC(=O)CNC(=O)NCF + C → CCNC(=O)NCF + COC=O | exchange of groups with methane | 37.2 | 29.5 |
| COC(=O)CNC(=O)NCF + O → COC(=O)CN + O=C(O)NCF | hydrolysis of the C(=O)-N bond | 16.2 | 9.1 |